## Calculated conformers of CSc1ccc([C@H](C)c2ncc(Cc3ccccc3)[nH]2)cc1 (gas phase, atoms numbered as in the SMILES, hydrogens last, machine-learned potential, ±0.1 kcal/mol)

conformer	shape	energy above the lowest (kcal/mol)
1	C1-S2-C3-C4 -174°; C5-C6-C7-C8 -110°; C6-C7-C9-N10 149°; C11-C12-C13-C14 -132°; C12-C13-C14-C15 -111°	0.00
2	C1-S2-C3-C4 -4°; C5-C6-C7-C8 -164°; C6-C7-C9-N10 -165°; C11-C12-C13-C14 143°; C12-C13-C14-C15 -82°	0.38
3	C1-S2-C3-C4 -63°; C5-C6-C7-C8 -121°; C6-C7-C9-N10 144°; C11-C12-C13-C14 -138°; C12-C13-C14-C15 -107°	0.79
4	C1-S2-C3-C4 119°; C5-C6-C7-C8 -106°; C6-C7-C9-N10 119°; C11-C12-C13-C14 -139°; C12-C13-C14-C15 -123°	1.22
5	C1-S2-C3-C4 -114°; C5-C6-C7-C8 20°; C6-C7-C9-N10 -154°; C11-C12-C13-C14 142°; C12-C13-C14-C15 -73°	1.66